## Reaction enthalpies from bond strengths, calculated (isolated molecules, 298.15 K, bond dissociation enthalpies in kJ/mol, machine-learned potential, ±2 kJ/mol)

Cc1ccc(C(N)=O)[nH]1 + O -> CO + NC(=O)c1ccc[nH]1; broken C-C in Cc1ccc(C(N)=O)[nH]1 467, O-H in O 496; formed C-O in CO 384, C-H in NC(=O)c1ccc[nH]1 502; ΔH 963 - 886 = 77 kJ/mol

Clc1ccc(Cc2ccccc2)[nH]1 + S -> Sc1ccc(Cl)[nH]1 + Cc1ccccc1; broken C-C in Clc1ccc(Cc2ccccc2)[nH]1 416, S-H in S 380; formed C-S in Sc1ccc(Cl)[nH]1 401, C-H in Cc1ccccc1 375; ΔH 796 - 776 = 20 kJ/mol

Clc1ccc(Cl)[nH]1 + [H][H] -> Clc1ccc[nH]1 + Cl; broken C-Cl in Clc1ccc(Cl)[nH]1 424, H-H in [H][H] 435; formed C-H in Clc1ccc[nH]1 503, Cl-H in Cl 431; ΔH 859 - 934 = -75 kJ/mol